Conformers (computed, isolated molecules, atoms numbered as in the SMILES, hydrogens last, from a machine-learned potential, ±0.4 kJ/mol)

Nc1ccc([C@](N)(O)Cc2cccs2)cc1

conformer: shape, ΔE (kJ/mol)
- 1: H17-N1-C2-C3 157°; C4-C5-C6-N7 -50°; C5-C6-N7-H21 -57°; C5-C6-O8-H23 -76°; C5-C6-C9-C10 63°, 0.0
- 2: H17-N1-C2-C3 27°; C4-C5-C6-N7 133°; C5-C6-N7-H21 -56°; C5-C6-O8-H23 -76°; C5-C6-C9-C10 62°, 0.5
- 3: H17-N1-C2-C3 -156°; C4-C5-C6-N7 153°; C5-C6-N7-H21 -58°; C5-C6-O8-H23 58°; C5-C6-C9-C10 -176°, 1.6
- 4: H17-N1-C2-C3 156°; C4-C5-C6-N7 -30°; C5-C6-N7-H21 -174°; C5-C6-O8-H23 46°; C5-C6-C9-C10 54°, 1.6
- 5: H17-N1-C2-C3 -155°; C4-C5-C6-N7 -28°; C5-C6-N7-H21 -171°; C5-C6-O8-H23 54°; C5-C6-C9-C10 -51°, 2.6

CSCC(=O)/C=C(/O)[S@](C)=O

- 1: C1-S2-C3-C4 62°; S2-C3-C4-O5 -105°; C3-C4-C6-C7 -170°; C6-C7-O8-H18 -175°; C6-C7-S9-C10 -82°; hydrogen bond O8-H···O11 1.69 Å, 0.0
- 2: C1-S2-C3-C4 65°; S2-C3-C4-O5 -101°; C3-C4-C6-C7 -171°; C6-C7-O8-H18 -175°; C6-C7-S9-C10 -81°; hydrogen bond O8-H···O11 1.69 Å, 0.0
- 3: C1-S2-C3-C4 -66°; S2-C3-C4-O5 103°; C3-C4-C6-C7 -172°; C6-C7-O8-H18 -175°; C6-C7-S9-C10 -82°; hydrogen bond O8-H···O11 1.69 Å, 0.2

CC(C)(C)c1[nH]nc2cccnc12

- 1: C1-C2-C5-N6 -121°, 0.0
- 2: C1-C2-C5-N6 -60°, 8.2

COC(=O)C/C=C/c1cccc(N(C)C)c1

- 1: C1-O2-C3-O4 -1°; O2-C3-C5-C6 158°; C3-C5-C6-C7 -129°; C6-C7-C8-C9 163°; C11-C12-N13-C14 -164°, 0.0
- 2: C1-O2-C3-O4 1°; O2-C3-C5-C6 -160°; C3-C5-C6-C7 129°; C6-C7-C8-C9 13°; C11-C12-N13-C14 17°, 0.7
- 3: C1-O2-C3-O4 0°; O2-C3-C5-C6 166°; C3-C5-C6-C7 -131°; C6-C7-C8-C9 8°; C11-C12-N13-C14 -164°, 0.9
- 4: C1-O2-C3-O4 -1°; O2-C3-C5-C6 -63°; C3-C5-C6-C7 -116°; C6-C7-C8-C9 -7°; C11-C12-N13-C14 17°, 1.4